Bond strengths, computed (gas phase, 298.15 K, machine-learned potential, ±0.6 kcal/mol)

CN(C)C1CCCCC1

bond,radicals formed,bond dissociation enthalpy (kcal/mol)
C-N,[CH3] + C[N]C1CCCCC1,76.2
C-N,C[N]C + [CH]1CCCCC1,77.4
C-H,[CH2]N(C)C1CCCCC1 + [H],91.0
C-H,CN(C)[C]1CCCCC1 + [H],92.0
C-H,CN(C)C1[CH]CCCC1 + [H],98.7
C-H,CN(C)C1C[CH]CCC1 + [H],98.9
C-H,CN(C)C1CC[CH]CC1 + [H],99.1

COC(=O)C1CCC(C#N)CC1

bond,radicals formed,bond dissociation enthalpy (kcal/mol)
C-O,[CH3] + N#CC1CCC(C([O])=O)CC1,88.1
C-H,COC(=O)C1CC[C](C#N)CC1 + [H],90.9
C-H,COC(=O)[C]1CCC(C#N)CC1 + [H],91.2
C-C,CO[C]=O + N#CC1CC[CH]CC1,92.5
C-H,[CH2]OC(=O)C1CCC(C#N)CC1 + [H],99.5
C-H,COC(=O)C1[CH]CC(C#N)CC1 + [H],100.0
C-H,COC(=O)C1C[CH]C(C#N)CC1 + [H],100.3
C-O,C[O] + N#CC1CCC([C]=O)CC1,100.6
C-C,COC(=O)C1CC[CH]CC1 + [C]#N,120.4

COC(=O)C1CCC(C(N)=O)CC1

bond,radicals formed,bond dissociation enthalpy (kcal/mol)
C-C,COC(=O)C1CC[CH]CC1 + N[C]=O,86.6
C-O,[CH3] + NC(=O)C1CCC(C([O])=O)CC1,87.7
C-H,COC(=O)[C]1CCC(C(N)=O)CC1 + [H],91.5
C-H,COC(=O)C1CC[C](C(N)=O)CC1 + [H],92.8
C-C,CO[C]=O + NC(=O)C1CC[CH]CC1,93.1
C-N,COC(=O)C1CCC([C]=O)CC1 + [NH2],98.6
C-H,COC(=O)C1C[CH]C(C(N)=O)CC1 + [H],98.9
C-H,[CH2]OC(=O)C1CCC(C(N)=O)CC1 + [H],99.3
C-H,COC(=O)C1[CH]CC(C(N)=O)CC1 + [H],99.6
C-O,C[O] + NC(=O)C1CCC([C]=O)CC1,100.2
N-H,COC(=O)C1CCC(C([NH])=O)CC1 + [H],112.7

COC(=O)C1CCC(C=O)CC1

bond,radicals formed,bond dissociation enthalpy (kcal/mol)
C-C,COC(=O)C1CC[CH]CC1 + [CH]=O,82.9
C-H,COC(=O)C1CC[C](C=O)CC1 + [H],87.0
C-O,[CH3] + [O]C(=O)C1CCC(C=O)CC1,87.5
C-H,COC(=O)C1CCC([C]=O)CC1 + [H],89.3
C-H,COC(=O)[C]1CCC(C=O)CC1 + [H],91.5
C-C,CO[C]=O + O=CC1CC[CH]CC1,92.8
C-H,COC(=O)C1C[CH]C(C=O)CC1 + [H],99.4
C-H,[CH2]OC(=O)C1CCC(C=O)CC1 + [H],99.5
C-O,C[O] + O=[C]C1CCC(C=O)CC1,100.4
C-H,COC(=O)C1[CH]CC(C=O)CC1 + [H],100.5

COC(=O)C1CCC(CC#N)CC1

bond,radicals formed,bond dissociation enthalpy (kcal/mol)
C-C,COC(=O)C1CC[CH]CC1 + [CH2]C#N,83.7
C-O,[CH3] + N#CCC1CCC(C([O])=O)CC1,87.8
C-H,COC(=O)[C]1CCC(CC#N)CC1 + [H],91.4
C-C,CO[C]=O + N#CCC1CC[CH]CC1,92.8
C-H,COC(=O)C1CCC([CH]C#N)CC1 + [H],93.5
C-H,COC(=O)C1CC[C](CC#N)CC1 + [H],98.7
C-H,[CH2]OC(=O)C1CCC(CC#N)CC1 + [H],99.3
C-H,COC(=O)C1C[CH]C(CC#N)CC1 + [H],99.7
C-H,COC(=O)C1[CH]CC(CC#N)CC1 + [H],100.0
C-O,C[O] + N#CCC1CCC([C]=O)CC1,100.3
C-C,[CH2]C1CCC(C(=O)OC)CC1 + [C]#N,121.9

COC(=O)C1CCC(OC(C)=O)CC1

bond,radicals formed,bond dissociation enthalpy (kcal/mol)
C-O,[CH3] + CC(=O)OC1CCC(C([O])=O)CC1,87.7
C-O,COC(=O)C1CC[CH]CC1 + CC([O])=O,90.9
C-H,COC(=O)[C]1CCC(OC(C)=O)CC1 + [H],91.4
C-C,CO[C]=O + CC(=O)OC1CC[CH]CC1,92.8
C-C,COC(=O)C1CCC(O[C]=O)CC1 + [CH3],93.8
C-H,[CH2]C(=O)OC1CCC(C(=O)OC)CC1 + [H],98.7
C-H,[CH2]OC(=O)C1CCC(OC(C)=O)CC1 + [H],99.3
C-H,COC(=O)C1CC[C](OC(C)=O)CC1 + [H],99.7
C-H,COC(=O)C1[CH]CC(OC(C)=O)CC1 + [H],99.9
C-O,C[O] + CC(=O)OC1CCC([C]=O)CC1,100.3
C-H,COC(=O)C1C[CH]C(OC(C)=O)CC1 + [H],100.8
C-O,COC(=O)C1CCC([O])CC1 + C[C]=O,100.9

COC(=O)C1CCC(S(C)(=O)=O)CC1

bond,radicals formed,bond dissociation enthalpy (kcal/mol)
C-S,COC(=O)C1CCC([S](=O)=O)CC1 + [CH3],71.3
C-S,COC(=O)C1CC[CH]CC1 + C[S](=O)=O,72.3
C-O,[CH3] + CS(=O)(=O)C1CCC(C([O])=O)CC1,88.2
C-H,COC(=O)[C]1CCC(S(C)(=O)=O)CC1 + [H],91.8
C-C,CO[C]=O + CS(=O)(=O)C1CC[CH]CC1,92.9
C-H,COC(=O)C1CC[C](S(C)(=O)=O)CC1 + [H],98.0
C-H,[CH2]OC(=O)C1CCC(S(C)(=O)=O)CC1 + [H],99.6
C-H,COC(=O)C1[CH]CC(S(C)(=O)=O)CC1 + [H],100.0
C-H,COC(=O)C1C[CH]C(S(C)(=O)=O)CC1 + [H],100.0
C-O,C[O] + CS(=O)(=O)C1CCC([C]=O)CC1,100.6
C-H,[CH2]S(=O)(=O)C1CCC(C(=O)OC)CC1 + [H],104.7

COC(=O)C1CCC(S)CC1

bond,radicals formed,bond dissociation enthalpy (kcal/mol)
C-S,COC(=O)C1CC[CH]CC1 + [SH],75.1
C-O,[CH3] + [O]C(=O)C1CCC(S)CC1,87.3
S-H,COC(=O)C1CCC([S])CC1 + [H],87.7
C-H,COC(=O)[C]1CCC(S)CC1 + [H],91.6
C-C,CO[C]=O + SC1CC[CH]CC1,92.7
C-H,COC(=O)C1CC[C](S)CC1 + [H],93.4
C-H,COC(=O)C1C[CH]C(S)CC1 + [H],98.7
C-H,[CH2]OC(=O)C1CCC(S)CC1 + [H],99.3
C-H,COC(=O)C1[CH]CC(S)CC1 + [H],99.6
C-O,C[O] + O=[C]C1CCC(S)CC1,100.3